Molecules relaxed and distorted, computed positions (Å). Atoms in the order of the SMILES, hydrogens last

## C[C@@H](N)C(=O)NCC#N

Relaxed:
18
positions
C 1.556 0.432 -1.743
C 1.345 0.174 -0.258
N 1.178 1.443 0.451
C 0.118 -0.714 -0.094
O 0.149 -1.900 -0.370
N -0.999 -0.070 0.330
C -2.225 -0.786 0.553
C -2.521 -0.948 1.986
N -2.754 -1.048 3.113
H 2.492 0.966 -1.904
H 1.595 -0.511 -2.281
H 0.738 1.033 -2.140
H 2.181 -0.420 0.119
H 1.429 1.349 1.427
H 1.785 2.147 0.055
H -0.894 0.903 0.572
H -3.065 -0.280 0.082
H -2.110 -1.771 0.102

1.343 eV higher:
18
positions
C 1.556 0.432 -1.743
C 1.345 0.174 -0.258
N 1.178 1.443 0.451
C 0.118 -0.714 -0.094
O 0.149 -1.900 -0.370
N -1.019 -0.265 0.281
C -2.225 -0.786 0.553
C -2.521 -0.948 1.986
N -2.754 -1.048 3.113
H 2.492 0.966 -1.904
H 1.595 -0.511 -2.281
H 0.738 1.033 -2.140
H 2.181 -0.420 0.119
H 1.429 1.349 1.427
H 1.785 2.147 0.055
H -0.894 0.903 0.572
H -3.065 -0.280 0.082
H -2.110 -1.771 0.102

## NC[C@@H](O)/C=C/C(=O)CC(=O)O

Relaxed:
23
positions
N 2.417 -2.885 1.817
C 1.146 -2.211 1.570
C 1.448 -0.764 1.186
O 2.368 -0.734 0.123
C 0.205 -0.036 0.815
C -0.004 0.534 -0.375
C -1.270 1.238 -0.657
O -2.181 1.288 0.157
C -1.359 1.894 -2.014
C -2.634 2.624 -2.419
O -2.719 3.135 -3.501
O -3.625 2.666 -1.532
H 2.320 -3.888 1.749
H 2.764 -2.679 2.743
H 0.455 -2.232 2.419
H 0.660 -2.694 0.723
H 1.874 -0.263 2.068
H 2.980 -1.458 0.308
H -0.572 0.029 1.569
H 0.755 0.500 -1.143
H -0.534 2.606 -2.102
H -1.159 1.139 -2.778
H -3.335 2.189 -0.726

0.640 eV higher:
23
positions
N 2.424 -2.873 1.811
C 1.198 -2.201 1.592
C 1.408 -0.744 1.214
O 2.370 -0.712 0.106
C 0.186 -0.057 0.857
C -0.029 0.549 -0.373
C -1.241 1.245 -0.673
O -2.205 1.295 0.160
C -1.383 1.908 -2.026
C -2.639 2.627 -2.444
O -2.770 3.129 -3.475
O -3.651 2.651 -1.549
H 2.345 -3.882 1.703
H 2.765 -2.647 2.742
H 0.470 -2.237 2.422
H 0.656 -2.691 0.709
H 1.862 -0.275 2.039
H 2.956 -1.479 0.338
H -0.560 0.064 1.607
H 0.741 0.479 -1.179
H -0.523 2.622 -2.098
H -1.171 1.126 -2.786
H -3.327 2.171 -0.707

## C/C(S)=C/B(O)O

Relaxed:
14
positions
C -0.078 1.945 1.122
C -0.184 0.795 0.164
S -1.067 1.140 -1.324
C 0.353 -0.413 0.425
B 0.321 -1.678 -0.461
O -0.338 -1.645 -1.659
O 0.968 -2.787 0.018
H -1.070 2.269 1.438
H 0.492 1.655 2.002
H 0.413 2.796 0.649
H -1.297 2.424 -1.028
H 0.869 -0.490 1.376
H -0.319 -2.457 -2.166
H 0.936 -3.553 -0.555

0.870 eV higher:
14
positions
C -0.153 2.058 1.184
C -0.182 0.824 0.177
S -1.101 1.184 -1.303
C 0.414 -0.418 0.430
B 0.315 -1.685 -0.447
O -0.347 -1.636 -1.635
O 0.941 -2.759 -0.004
H -1.122 2.196 1.397
H 0.501 1.651 1.959
H 0.392 2.768 0.688
H -1.368 2.424 -1.055
H 0.914 -0.527 1.299
H -0.319 -2.394 -2.186
H 0.858 -3.506 -0.577

## C#CC[C@@H]1C(=O)N[C@H]1S

0.185 eV higher:
16
positions
C 2.638 0.992 0.490
C 1.942 0.011 0.423
C 1.052 -1.145 0.333
C -0.345 -0.768 -0.136
C -0.418 0.033 -1.449
O -0.031 -0.131 -2.572
N -1.088 1.053 -0.824
C -1.021 0.471 0.509
S -2.577 0.261 1.393
H 3.271 1.843 0.541
H 1.469 -1.866 -0.370
H 0.993 -1.635 1.306
H -0.994 -1.642 -0.144
H -1.368 2.069 -1.163
H -0.366 1.012 1.190
H -3.178 -0.466 0.443

Relaxed:
16
positions
C 2.638 0.992 0.490
C 1.942 0.011 0.423
C 1.052 -1.145 0.333
C -0.345 -0.768 -0.136
C -0.418 0.033 -1.449
O -0.031 -0.131 -2.572
N -1.088 1.053 -0.824
C -1.021 0.471 0.509
S -2.577 0.261 1.393
H 3.271 1.843 0.541
H 1.469 -1.866 -0.370
H 0.993 -1.635 1.306
H -0.994 -1.642 -0.144
H -1.344 1.976 -1.132
H -0.366 1.012 1.190
H -3.178 -0.466 0.443

## COc1ccc(/C=C\[C@@H](C=O)C(F)F)cc1

0.611 eV higher:
28
positions
C -1.329 -4.269 -1.124
O -2.121 -3.416 -0.364
C -1.515 -2.287 0.119
C -2.287 -1.445 0.846
C -1.769 -0.268 1.416
C -0.410 0.075 1.100
C 0.071 1.404 1.669
C 0.796 2.315 1.059
C 1.122 2.299 -0.415
C 0.476 3.450 -1.151
O 1.103 4.125 -1.923
C 2.609 2.239 -0.683
F 3.297 3.190 0.080
F 3.139 1.057 -0.328
C 0.325 -0.759 0.384
C -0.135 -1.956 -0.149
H -0.957 -3.786 -2.018
H -0.526 -4.680 -0.572
H -2.037 -5.098 -1.404
H -3.351 -1.704 1.066
H -2.395 0.382 1.974
H -0.189 1.569 2.719
H 1.107 3.187 1.578
H 0.712 1.398 -0.867
H -0.550 3.656 -0.837
H 2.883 2.385 -1.730
H 1.407 -0.539 0.213
H 0.447 -2.638 -0.704

Relaxed:
28
positions
C -1.341 -4.281 -1.132
O -2.117 -3.409 -0.333
C -1.509 -2.283 0.121
C -2.305 -1.429 0.887
C -1.775 -0.257 1.391
C -0.446 0.110 1.134
C 0.076 1.375 1.680
C 0.797 2.299 1.033
C 1.146 2.279 -0.426
C 0.520 3.472 -1.129
O 1.086 4.148 -1.950
C 2.636 2.241 -0.691
F 3.265 3.196 0.038
F 3.144 1.041 -0.295
C 0.341 -0.765 0.390
C -0.178 -1.956 -0.119
H -0.974 -3.773 -2.025
H -0.496 -4.683 -0.571
H -2.002 -5.090 -1.421
H -3.332 -1.707 1.073
H -2.401 0.397 1.984
H -0.174 1.579 2.715
H 1.120 3.176 1.581
H 0.705 1.394 -0.895
H -0.525 3.677 -0.841
H 2.888 2.393 -1.736
H 1.384 -0.535 0.225
H 0.467 -2.612 -0.683

## C=C[C@@H](CCl)OC/C=C\C(=O)O

Relaxed:
23
positions
C -0.415 3.026 0.383
C -1.259 2.034 0.106
C -1.371 0.783 0.928
C -2.778 0.643 1.469
Cl -2.907 -0.716 2.613
O -1.113 -0.363 0.143
C 0.267 -0.535 -0.128
C 0.395 -1.767 -0.961
C 1.530 -2.306 -1.418
C 2.845 -1.714 -1.131
O 3.045 -0.713 -0.484
O 3.847 -2.431 -1.683
H 0.248 2.974 1.236
H -0.362 3.912 -0.234
H -1.908 2.088 -0.762
H -0.667 0.829 1.767
H -3.474 0.450 0.656
H -3.070 1.543 2.001
H 0.680 0.332 -0.649
H 0.829 -0.638 0.806
H -0.545 -2.249 -1.202
H 1.517 -3.204 -2.015
H 4.664 -1.977 -1.443

0.360 eV higher:
23
positions
C -0.420 3.043 0.375
C -1.238 2.042 0.099
C -1.395 0.824 0.936
C -2.795 0.645 1.461
Cl -2.871 -0.717 2.606
O -1.127 -0.402 0.140
C 0.234 -0.510 -0.126
C 0.411 -1.801 -0.973
C 1.556 -2.321 -1.420
C 2.885 -1.714 -1.123
O 3.047 -0.704 -0.482
O 3.833 -2.420 -1.673
H 0.208 2.952 1.210
H -0.380 3.887 -0.231
H -1.908 2.065 -0.765
H -0.695 0.841 1.784
H -3.475 0.425 0.655
H -3.113 1.568 1.999
H 0.680 0.314 -0.618
H 0.798 -0.646 0.803
H -0.544 -2.263 -1.220
H 1.540 -3.199 -2.062
H 4.703 -1.972 -1.442

## C=C[C@@H](Br)OC(=O)CC(F)(F)F

Relaxed:
18
positions
C -2.270 0.028 -2.871
C -1.519 -0.762 -2.107
C -1.395 -0.547 -0.647
Br -2.252 -2.025 0.315
O -0.026 -0.527 -0.304
C 0.288 0.151 0.832
O -0.494 0.777 1.482
C 1.755 -0.037 1.115
C 2.286 0.887 2.181
F 1.719 0.677 3.366
F 3.604 0.689 2.327
F 2.110 2.169 1.858
H -2.817 0.860 -2.447
H -2.362 -0.142 -3.932
H -0.973 -1.602 -2.516
H -1.893 0.348 -0.293
H 1.916 -1.065 1.437
H 2.327 0.118 0.204

3.095 eV higher:
18
positions
C -2.264 0.077 -2.913
C -1.680 -0.781 -2.131
C -1.347 -0.580 -0.732
Br -2.291 -1.944 0.318
O -0.095 -0.510 -0.352
C 0.335 0.153 0.882
O -0.431 0.760 1.529
C 1.794 0.051 1.015
C 2.236 0.975 2.220
F 1.587 0.641 3.305
F 3.605 0.558 2.323
F 1.981 2.081 1.888
H -2.702 0.872 -2.364
H -2.377 -0.150 -4.032
H -1.024 -1.632 -2.574
H -1.940 0.450 -0.305
H 2.027 -1.115 1.426
H 2.314 0.185 0.190